# Tautomers (computed, isolated molecules, 298.15 K, ±0.3 kcal/mol)

tautomer A	tautomer B	ΔH (A to B) (kcal/mol)	ΔG (A to B) (kcal/mol)
OCCCC(O)=NO	O=NC(O)CCCO	23.7	23.8
OCCC=C(O)NO	O=NC(O)CCCO	4.9	5.0
O=C(CCCO)NO	O=NC(O)CCCO	25.6	25.6
ONC(=S)C[SiH3]	O=NC(S)C[SiH3]	21.0	20.3
ONC(S)=C[SiH3]	O=NC(S)C[SiH3]	5.9	4.9
ON=C(S)C[SiH3]	O=NC(S)C[SiH3]	21.1	20.6
ON=CC=C(O)O	O=NCCC(=O)O	1.3	0.6
O=C(O)CC=NO	O=NCCC(=O)O	14.3	14.7
O=NCC=C(O)O	O=NCCC(=O)O	-23.0	-23.7
O=C(O)C=CNO	O=NCCC(=O)O	7.7	7.2
ON=CCC1CC1	O=NCCC1CC1	15.4	15.1
ON=CCC1CCC1	O=NCCC1CCC1	15.4	15.2
ON=CCC1CO1	O=NCCC1CO1	15.1	15.0
OCCCC=NO	O=NCCCCO	17.4	15.8
OCCC=NO	O=NCCCO	16.9	16.2
ON=CCF	O=NCCF	14.5	14.2
OCC=NO	O=NCCO	14.4	14.7
ON=CCc1ccco1	O=NCCc1ccco1	14.7	14.5
ON=CCc1cccs1	O=NCCc1cccs1	15.1	14.9